Effects of one substituent, computed (isolated molecules, 298.15 K, from a machine-learned potential, ±0.02 eV):

Bond dissociation enthalpy:

substituent: molecule; product; bond dissociation enthalpy (eV)
tert-butyl: CN(CF)C(=O)CC(C)(C)C; C[N]CF + CC(C)(C)C[C]=O; 3.929
bromo: CN(CF)C(=O)CBr; C[N]CF + O=[C]CBr; 3.956
amino: CN(CF)C(=O)CN; C[N]CF + NC[C]=O; 3.964
dimethylamino: CN(C)CC(=O)N(C)CF; CN(C)C[C]=O + C[N]CF; 3.966
acetoxy: CC(=O)OCC(=O)N(C)CF; CC(=O)OC[C]=O + C[N]CF; 3.969
chloro: CN(CF)C(=O)CCl; C[N]CF + O=[C]CCl; 3.971
cyclopropyl: CN(CF)C(=O)CC1CC1; C[N]CF + O=[C]CC1CC1; 3.972
vinyl: C=CCC(=O)N(C)CF; C=CC[C]=O + C[N]CF; 3.973
isopropyl: CC(C)CC(=O)N(C)CF; CC(C)C[C]=O + C[N]CF; 3.979
ethyl: CCCC(=O)N(C)CF; CCC[C]=O + C[N]CF; 3.980
methyl: CCC(=O)N(C)CF; CC[C]=O + C[N]CF; 3.981
methoxy: COCC(=O)N(C)CF; COC[C]=O + C[N]CF; 3.984
H: CC(=O)N(C)CF; C[C]=O + C[N]CF; 3.985
mercapto: CN(CF)C(=O)CS; C[N]CF + O=[C]CS; 3.987
fluoro: CN(CF)C(=O)CF; C[N]CF + O=[C]CF; 3.988
trifluoromethyl: CN(CF)C(=O)CC(F)(F)F; C[N]CF + O=[C]CC(F)(F)F; 3.999
benzyl: CN(CF)C(=O)CCc1ccccc1; C[N]CF + O=[C]CCc1ccccc1; 4.006
nitro: CN(CF)C(=O)C[N+](=O)[O-]; C[N]CF + O=[C]C[N+](=O)[O-]; 4.012
methylthio: CSCC(=O)N(C)CF; CSC[C]=O + C[N]CF; 4.012
aminomethyl: CN(CF)C(=O)CCN; C[N]CF + NCC[C]=O; 4.013
2-furyl: CN(CF)C(=O)Cc1ccco1; C[N]CF + O=[C]Cc1ccco1; 4.017
formyl: CN(CF)C(=O)CC=O; C[N]CF + O=[C]CC=O; 4.017
4-methylphenyl: Cc1ccc(CC(=O)N(C)CF)cc1; Cc1ccc(C[C]=O)cc1 + C[N]CF; 4.020
phenyl: CN(CF)C(=O)Cc1ccccc1; C[N]CF + O=[C]Cc1ccccc1; 4.021
methoxycarbonyl: COC(=O)CC(=O)N(C)CF; COC(=O)C[C]=O + C[N]CF; 4.022
propynyl: CC#CCC(=O)N(C)CF; CC#CC[C]=O + C[N]CF; 4.026
ethynyl: C#CCC(=O)N(C)CF; C#CC[C]=O + C[N]CF; 4.036
acetyl: CC(=O)CC(=O)N(C)CF; CC(=O)C[C]=O + C[N]CF; 4.056
hydroxymethyl: CN(CF)C(=O)CCO; C[N]CF + O=[C]CCO; 4.069
carbamoyl: CN(CF)C(=O)CC(N)=O; C[N]CF + NC(=O)C[C]=O; 4.072
cyano: CN(CF)C(=O)CC#N; C[N]CF + N#CC[C]=O; 4.075
carboxy: CN(CF)C(=O)CC(=O)O; C[N]CF + O=[C]CC(=O)O; 4.076
hydroxy: CN(CF)C(=O)CO; C[N]CF + O=[C]CO; 4.101
acetamido: CC(=O)NCC(=O)N(C)CF; CC(=O)NC[C]=O + C[N]CF; 4.103
methylsulfonyl: CN(CF)C(=O)CS(C)(=O)=O; C[N]CF + CS(=O)(=O)C[C]=O; 4.160

substituent: molecule; product; bond dissociation enthalpy (eV)
vinyl: C=CCNCF; [CH2]C=C + [NH]CF; 3.094
ethynyl: C#CCNCF; C#C[CH2] + [NH]CF; 3.155
phenyl: FCNCc1ccccc1; [NH]CF + [CH2]c1ccccc1; 3.192
cyano: N#CCNCF; [CH2]C#N + [NH]CF; 3.292
methylthio: CSCNCF; [CH2]SC + [NH]CF; 3.417
formyl: O=CCNCF; [CH2]C=O + [NH]CF; 3.418
dimethylamino: CN(C)CNCF; [CH2]N(C)C + [NH]CF; 3.480
mercapto: FCNCS; [NH]CF + [CH2]S; 3.486
acetyl: CC(=O)CNCF; [CH2]C(C)=O + [NH]CF; 3.496
methoxycarbonyl: COC(=O)CNCF; [CH2]C(=O)OC + [NH]CF; 3.523
carboxy: O=C(O)CNCF; [CH2]C(=O)O + [NH]CF; 3.532
amino: NCNCF; [CH2]N + [NH]CF; 3.567
carbamoyl: NC(=O)CNCF; [CH2]C(N)=O + [NH]CF; 3.601
acetamido: CC(=O)NCNCF; [CH2]NC(C)=O + [NH]CF; 3.613
cyclopropyl: FCNCC1CC1; [NH]CF + [CH2]C1CC1; 3.636
H: CNCF; [CH3] + [NH]CF; 3.684
chloro: FCNCCl; [NH]CF + [CH2]Cl; 3.712
methyl: CCNCF; [CH2]C + [NH]CF; 3.718
methoxy: COCNCF; [CH2]OC + [NH]CF; 3.726
ethyl: CCCNCF; [CH2]CC + [NH]CF; 3.728
isopropyl: CC(C)CNCF; [CH2]C(C)C + [NH]CF; 3.740
tert-butyl: CC(C)(C)CNCF; [CH2]C(C)(C)C + [NH]CF; 3.757
bromo: FCNCBr; [NH]CF + [CH2]Br; 3.758
trifluoromethyl: FCNCC(F)(F)F; [NH]CF + [CH2]C(F)(F)F; 3.782
benzyl: FCNCCc1ccccc1; [NH]CF + [CH2]Cc1ccccc1; 3.793
nitro: O=[N+]([O-])CNCF; [CH2][N+](=O)[O-] + [NH]CF; 3.801
aminomethyl: NCCNCF; [CH2]CN + [NH]CF; 3.805
hydroxymethyl: OCCNCF; [CH2]CO + [NH]CF; 3.812
methylsulfonyl: CS(=O)(=O)CNCF; [CH2]S(C)(=O)=O + [NH]CF; 3.841
hydroxy: OCNCF; [CH2]O + [NH]CF; 3.856
acetoxy: CC(=O)OCNCF; [CH2]OC(C)=O + [NH]CF; 3.925
fluoro: FCNCF; [CH2]F + [NH]CF; 4.015

Deprotonation enthalpy:

substituent: molecule; product; deprotonation enthalpy (eV)
carboxy: N#CC(N)C(=O)NCC(=O)O; N#C[C-](N)C(=O)NCC(=O)O; 14.192
methylsulfonyl: CS(=O)(=O)CNC(=O)C(N)C#N; CS(=O)(=O)CNC(=O)[C-](N)C#N; 14.366
nitro: N#CC(N)C(=O)NC[N+](=O)[O-]; N#C[C-](N)C(=O)NC[N+](=O)[O-]; 14.446
bromo: N#CC(N)C(=O)NCBr; N#C[C-](N)C(=O)NCBr; 14.466
cyano: N#CCNC(=O)C(N)C#N; N#CCNC(=O)[C-](N)C#N; 14.534
carbamoyl: N#CC(N)C(=O)NCC(N)=O; N#C[C-](N)C(=O)NCC(N)=O; 14.537
chloro: N#CC(N)C(=O)NCCl; N#C[C-](N)C(=O)NCCl; 14.558
hydroxymethyl: N#CC(N)C(=O)NCCO; N#C[C-](N)C(=O)NCCO; 14.631
trifluoromethyl: N#CC(N)C(=O)NCC(F)(F)F; N#C[C-](N)C(=O)NCC(F)(F)F; 14.636
fluoro: N#CC(N)C(=O)NCF; N#C[C-](N)C(=O)NCF; 14.666
acetamido: CC(=O)NCNC(=O)C(N)C#N; CC(=O)NCNC(=O)[C-](N)C#N; 14.686
acetoxy: CC(=O)OCNC(=O)C(N)C#N; CC(=O)OCNC(=O)[C-](N)C#N; 14.699
acetyl: CC(=O)CNC(=O)C(N)C#N; CC(=O)CNC(=O)[C-](N)C#N; 14.700
hydroxy: N#CC(N)C(=O)NCO; N#C[C-](N)C(=O)NCO; 14.715
mercapto: N#CC(N)C(=O)NCS; N#C[C-](N)C(=O)NCS; 14.717
methoxy: COCNC(=O)C(N)C#N; COCNC(=O)[C-](N)C#N; 14.732
formyl: N#CC(N)C(=O)NCC=O; N#C[C-](N)C(=O)NCC=O; 14.745
methylthio: CSCNC(=O)C(N)C#N; CSCNC(=O)[C-](N)C#N; 14.761
benzyl: N#CC(N)C(=O)NCCc1ccccc1; N#C[C-](N)C(=O)NCCc1ccccc1; 14.802
ethynyl: C#CCNC(=O)C(N)C#N; C#CCNC(=O)[C-](N)C#N; 14.875
amino: N#CC(N)C(=O)NCN; N#C[C-](N)C(=O)NCN; 14.880
phenyl: N#CC(N)C(=O)NCc1ccccc1; N#C[C-](N)C(=O)NCc1ccccc1; 14.888
methoxycarbonyl: COC(=O)CNC(=O)C(N)C#N; COC(=O)CNC(=O)[C-](N)C#N; 14.903
dimethylamino: CN(C)CNC(=O)C(N)C#N; CN(C)CNC(=O)[C-](N)C#N; 14.921
aminomethyl: N#CC(N)C(=O)NCCN; N#C[C-](N)C(=O)NCCN; 14.922
cyclopropyl: N#CC(N)C(=O)NCC1CC1; N#C[C-](N)C(=O)NCC1CC1; 14.931
isopropyl: CC(C)CNC(=O)C(N)C#N; CC(C)CNC(=O)[C-](N)C#N; 14.943
vinyl: C=CCNC(=O)C(N)C#N; C=CCNC(=O)[C-](N)C#N; 14.944
H: CNC(=O)C(N)C#N; CNC(=O)[C-](N)C#N; 14.966
methyl: CCNC(=O)C(N)C#N; CCNC(=O)[C-](N)C#N; 14.972
tert-butyl: CC(C)(C)CNC(=O)C(N)C#N; CC(C)(C)CNC(=O)[C-](N)C#N; 14.993
cyclobutyl: N#CC(N)C(=O)NCC1CCC1; N#C[C-](N)C(=O)NCC1CCC1; 15.005
ethyl: CCCNC(=O)C(N)C#N; CCCNC(=O)[C-](N)C#N; 15.022